Calculated heats of reaction (isolated molecules, 298.15 K, from a machine-learned potential, ±2 kJ/mol):

reaction,type,reaction enthalpy (kJ/mol),ΔG (kJ/mol)
CCC(Br)C(C)(O)C#N = CCC(Br)C(C)=O + C#N (hydrogen cyanide),reverse of the addition of hydrogen cyanide to the carbonyl group,45,-5